Geometry (computed, gas phase, Å, at the energy minimum)

21
C7H14
H -1.03 -3.58 0.56
C 0.49 1.15 0.69
H -0.46 4.41 0.09
H 1.50 -1.86 0.18
H -0.05 -1.87 -1.78
H 0.31 -4.00 -0.50
H -1.33 -3.92 -1.14
C -0.42 -1.98 -0.76
H 0.17 -1.40 1.23
H -1.28 2.95 -0.46
C -0.62 3.36 0.31
C 0.69 2.59 0.35
C 0.79 0.12 -0.11
H 0.04 0.93 1.65
H 1.20 2.67 -0.62
H 1.35 3.05 1.09
C 0.55 -1.32 0.21
H -1.14 3.29 1.26
C -0.63 -3.46 -0.44
H -1.38 -1.45 -0.72
H 1.24 0.33 -1.09
SMILES: CC/C=C/CCC

21
C7H14
C -0.44 0.51 2.05
C 0.83 -0.79 -1.15
H 1.59 1.24 2.11
H 1.37 -1.71 -1.36
H -2.43 -1.77 -1.72
H -1.39 0.74 1.56
H -0.06 1.66 -0.43
H -0.99 0.27 -1.58
H -1.61 -1.70 -0.16
C -1.46 -1.81 -1.24
H -0.45 -0.81 -2.85
C -0.54 -0.71 -1.76
H 2.41 -0.13 0.01
H -0.17 -0.52 1.80
H -0.59 0.57 3.13
C 0.88 1.43 0.08
H 0.38 2.49 1.89
H 1.59 2.22 -0.19
C 1.43 0.11 -0.37
C 0.65 1.48 1.60
H -1.02 -2.79 -1.42
SMILES: CC/C=C\CCC

21
C7H12O2
H 1.47 1.36 2.63
H -1.64 -2.59 -1.54
H 0.45 -0.80 2.12
H -1.65 -0.88 -1.93
C 0.33 2.55 1.33
H 1.74 1.03 0.93
H -0.84 0.36 2.43
C -1.01 -1.70 -1.61
O 1.26 3.50 1.07
H 0.16 -2.15 0.21
C -0.64 -0.23 0.39
H 0.70 -1.07 -2.77
C 0.96 1.23 1.67
H 0.75 -2.77 -2.31
H 0.77 4.31 0.89
C 0.09 -1.96 -2.63
C -0.45 -1.38 -0.25
H -1.25 0.54 -0.07
C -0.05 0.09 1.73
H -0.33 -2.23 -3.60
O -0.85 2.79 1.31
SMILES: CC/C=C/CCC(=O)O

22
C7H13NO
N 1.69 0.91 -0.04
H 0.06 2.20 0.15
H -2.51 -1.50 -0.70
H -3.34 -0.65 2.13
C 2.66 0.52 -0.90
C 3.88 -0.10 -0.26
H 4.77 0.38 -0.67
H -2.14 -1.88 1.75
C -3.05 -1.39 1.39
H 0.59 1.83 -1.49
C 0.40 1.41 -0.51
H -3.84 -2.14 1.34
O 2.57 0.68 -2.11
C -2.81 -0.74 0.03
H -3.75 -0.31 -0.32
H 1.76 0.64 0.93
H 3.89 -0.02 0.82
H 3.92 -1.15 -0.55
H -1.97 1.16 0.76
C -1.77 0.33 0.09
C -0.63 0.32 -0.59
H -0.40 -0.50 -1.26
SMILES: CC/C=C/CNC(C)=O

16
C5H10O
H -0.02 -0.88 -2.34
O -1.33 2.75 0.83
C 0.67 -1.51 -1.80
H -0.81 1.82 2.52
H -1.59 -0.01 0.93
C 0.32 -1.55 -0.31
C -0.49 1.81 1.48
H 0.64 -2.51 -2.23
H 1.38 0.29 0.29
H 0.56 2.14 1.45
C -0.61 0.45 0.89
H 1.68 -1.12 -1.94
H -1.13 2.71 -0.11
H 1.01 -2.23 0.20
H -0.68 -1.95 -0.17
C 0.41 -0.20 0.32
SMILES: CC/C=C/CO

16
C4H8N2O2
C -2.07 0.31 -1.56
O 2.48 -2.06 1.31
N 2.03 -1.28 2.13
H -2.20 -0.73 -1.26
C 0.91 -0.12 0.35
C -0.13 0.64 -0.01
H -0.66 1.21 0.74
O 2.11 -1.36 3.35
N 1.40 -0.15 1.66
H 1.48 -0.71 -0.34
H -2.42 0.42 -2.59
H 0.88 0.28 2.41
H -2.72 0.92 -0.92
H 0.02 0.13 -2.07
C -0.61 0.74 -1.42
H -0.51 1.77 -1.77
SMILES: CC/C=C/N[N+](=O)[O-]